Calculated reaction energies (isolated molecules, 298.15 K, machine-learned potential, ±0.03 eV)

reaction	type	reaction enthalpy (eV)	ΔG (eV)
COc1ccc2c(Br)c[nH]c2c1 + O[N+](=O)[O-] (nitric acid) = COc1cc([N+](=O)[O-])c2c(Br)c[nH]c2c1 + O (water)	nitration of the aromatic ring with nitric acid	-1.022	-0.969
C#CCNc1cccc(NC(C)=O)c1 + C (methane) = C#CC (propyne) + CNc1cccc(NC(C)=O)c1	exchange of groups with methane	0.044	-0.021
CSC(NC(=O)c1ccccc1)S(C)(=O)=O + ClCl (chlorine) = CSC(NC(=O)c1ccccc1Cl)S(C)(=O)=O + Cl (hydrogen chloride)	chlorination of the aromatic ring	-1.136	-1.078
CN(C)C1CN(c2ccccc2)CCO1 + ClCl (chlorine) = CN(C)C1CN(c2ccc(Cl)cc2)CCO1 + Cl (hydrogen chloride)	chlorination of the aromatic ring	-1.274	-1.250
COc1ccc(Cl)nc1 + ClCl (chlorine) = COc1cnc(Cl)cc1Cl + Cl (hydrogen chloride)	chlorination of the aromatic ring	-1.173	-1.151
S=C(Nc1ccc(Cl)cc1)NC1CO1 + ClCl (chlorine) = S=C(Nc1ccc(Cl)c(Cl)c1)NC1CO1 + Cl (hydrogen chloride)	chlorination of the aromatic ring	-1.152	-1.111
CC(C)(C)c1nccc(F)c1C(N)=O + O (water) = CC(C)(C)c1nccc(F)c1C(=O)O + N (ammonia)	hydrolysis of the C(=O)-N bond	0.113	0.121
O=C(O)C1CNCSC1 + ClCl (chlorine) = O=C(O)C1CSCNC1Cl + Cl (hydrogen chloride)	chlorination of a saturated carbon	-1.337	-1.314
CC(C)c1cnc(N)cn1 + ClCl (chlorine) = CC(C)c1ncc(N)nc1Cl + Cl (hydrogen chloride)	chlorination of the aromatic ring	-1.302	-1.274
O=C1CCC1B(O)O + ClCl (chlorine) = O=C1CC(Cl)C1B(O)O + Cl (hydrogen chloride)	chlorination of a saturated carbon	-1.274	-1.249
C=Cc1nc(OC(C)=O)cs1 + C=CC=C (1,3-butadiene) = CC(=O)Oc1csc(C2CC=CCC2)n1	Diels-Alder reaction with 1,3-butadiene	-1.661	-1.018